Geometry, calculated (gas phase, Å, at the energy minimum):

25
C8H16O
H -1.349 0.247 -2.684
C -0.586 -0.051 -0.725
H -0.021 -1.304 1.474
H 0.310 -1.178 -3.888
H 2.422 -1.627 1.221
H 2.055 -0.927 2.806
C -1.331 1.107 1.364
C 2.037 -0.747 1.732
H -1.722 2.032 1.786
H 2.691 0.096 1.508
H -0.024 0.611 3.023
O 0.693 -0.253 -0.137
H -1.216 -0.923 -0.486
H -0.638 2.062 -0.442
H -2.232 1.321 -0.596
H 0.722 1.625 1.786
C 0.040 0.785 1.947
C 0.632 -0.442 1.271
H 0.276 0.866 -2.435
C 0.193 -1.257 -2.808
C -1.241 1.197 -0.154
H -0.461 -2.106 -2.604
H 1.166 -1.471 -2.372
C -0.385 0.023 -2.224
H -2.031 0.311 1.636

Structure: CC[C@@H]1CCC[C@H](C)O1